Vibrations, computed (gas phase, harmonic):

**CC/C=C/c1cccc(OC(C)=O)c1, C12H14O2**

Vibrational wavenumbers, cm⁻¹: 25, 39, 57, 71, 82, 93, 112, 152, 228, 269, 270, 315, 331, 340, 406, 460, 484, 537, 577, 601, 620, 687, 698, 757, 795, 803, 846, 888, 909, 924, 932, 975, 986, 994, 1019, 1034, 1050, 1070, 1097, 1101, 1154, 1175, 1183, 1252, 1256, 1283, 1306, 1322, 1342, 1344, 1377, 1409, 1413, 1477, 1480, 1488, 1490, 1506, 1513, 1523, 1634, 1654, 1708, 1821, 3030, 3039, 3067, 3075, 3116, 3122, 3136, 3142, 3143, 3181, 3183, 3198, 3214, 3219
Zero-point energy: 607.7 kJ/mol
Entropy at 298.15 K (vibrations below 60 cm^-1 counted as 60): 507.9 J/(mol K)
Rotational constants (GHz): 0.925, 0.378, 0.282

**CC/C=C\c1cccc(OC)c1, C11H14O**

Vibrational wavenumbers, cm⁻¹: 35, 72, 94, 128, 146, 214, 220, 262, 272, 298, 348, 439, 458, 472, 503, 558, 603, 672, 710, 732, 763, 806, 813, 875, 889, 904, 960, 988, 998, 1013, 1039, 1085, 1093, 1102, 1128, 1178, 1182, 1194, 1219, 1261, 1296, 1303, 1316, 1348, 1356, 1412, 1444, 1464, 1490, 1499, 1503, 1506, 1515, 1516, 1530, 1634, 1648, 1695, 3017, 3033, 3038, 3084, 3091, 3110, 3116, 3136, 3157, 3157, 3182, 3197, 3212, 3233
Zero-point energy: 586.0 kJ/mol
Entropy at 298.15 K (vibrations below 60 cm^-1 counted as 60): 447.7 J/(mol K)
Rotational constants (GHz): 1.198, 0.722, 0.471

**CC/C=C/c1cccc(Oc2ccccc2)c1, C16H16O**

Vibrational wavenumbers, cm⁻¹: 16, 26, 41, 48, 89, 103, 122, 207, 226, 245, 262, 318, 330, 358, 406, 419, 440, 475, 496, 575, 581, 614, 623, 647, 700, 706, 743, 780, 784, 807, 843, 846, 855, 892, 908, 920, 924, 982, 985, 987, 991, 1000, 1016, 1019, 1043, 1049, 1095, 1097, 1099, 1153, 1170, 1172, 1180, 1187, 1246, 1268, 1290, 1298, 1321, 1324, 1343, 1348, 1350, 1378, 1413, 1475, 1490, 1491, 1506, 1513, 1523, 1529, 1629, 1638, 1649, 1652, 1706, 3027, 3038, 3074, 3114, 3121, 3133, 3140, 3180, 3184, 3192, 3196, 3202, 3202, 3208, 3212, 3213
Zero-point energy: 720.3 kJ/mol
Entropy at 298.15 K (vibrations below 60 cm^-1 counted as 60): 523.6 J/(mol K)
Rotational constants (GHz): 0.538, 0.312, 0.213

**CCc1cccc(/C=C\C(C)(C)C)c1, C14H20**

Vibrational wavenumbers, cm⁻¹: 19, 22, 33, 64, 125, 144, 205, 222, 240, 260, 279, 288, 309, 316, 361, 371, 384, 409, 454, 516, 518, 562, 595, 694, 713, 720, 750, 785, 791, 827, 892, 915, 921, 941, 948, 958, 963, 993, 998, 1002, 1018, 1052, 1061, 1072, 1092, 1118, 1171, 1186, 1224, 1245, 1250, 1268, 1275, 1318, 1333, 1339, 1361, 1395, 1402, 1412, 1420, 1443, 1466, 1485, 1489, 1492, 1495, 1504, 1507, 1512, 1514, 1520, 1525, 1628, 1650, 1698, 3023, 3026, 3034, 3037, 3042, 3082, 3098, 3102, 3104, 3108, 3110, 3114, 3117, 3119, 3138, 3139, 3162, 3168, 3180, 3197
Zero-point energy: 792.8 kJ/mol
Entropy at 298.15 K (vibrations below 60 cm^-1 counted as 60): 507.8 J/(mol K)
Rotational constants (GHz): 1.161, 0.391, 0.342